## Conformers, calculated (isolated molecules, atoms numbered as in the SMILES, hydrogens last, machine-learned potential, ±0.004 eV)

### N#CC[C@H](Cl)CC(F)F

conformer: shape, energy above the lowest (eV)
1: C2-C3-C4-Cl5 -176°; C3-C4-C6-C7 -176°; C4-C6-C7-F8 178°, 0.000
2: C2-C3-C4-Cl5 -63°; C3-C4-C6-C7 -176°; C4-C6-C7-F8 60°, 0.036
3: C2-C3-C4-Cl5 -176°; C3-C4-C6-C7 64°; C4-C6-C7-F8 -67°, 0.036
4: C2-C3-C4-Cl5 -67°; C3-C4-C6-C7 63°; C4-C6-C7-F8 -68°, 0.067
5: C2-C3-C4-Cl5 -175°; C3-C4-C6-C7 -79°; C4-C6-C7-F8 -57°, 0.090

### N#CC[C@H](Cl)C[C@H]1CO1

1: C2-C3-C4-Cl5 -174°; C3-C4-C6-C7 61°; C4-C6-C7-C8 -142°, 0.000
2: C2-C3-C4-Cl5 71°; C3-C4-C6-C7 -54°; C4-C6-C7-C8 -128°, 0.035
3: C2-C3-C4-Cl5 -66°; C3-C4-C6-C7 56°; C4-C6-C7-C8 -147°, 0.038
4: C2-C3-C4-Cl5 -174°; C3-C4-C6-C7 -174°; C4-C6-C7-C8 90°, 0.056
5: C2-C3-C4-Cl5 69°; C3-C4-C6-C7 -59°; C4-C6-C7-C8 101°, 0.081

### N#CC[C@H](Cl)C[C@@H]1CO1

1: C2-C3-C4-Cl5 -176°; C3-C4-C6-C7 -176°; C4-C6-C7-C8 136°, 0.000
2: C2-C3-C4-Cl5 68°; C3-C4-C6-C7 -172°; C4-C6-C7-C8 139°, 0.010
3: C2-C3-C4-Cl5 66°; C3-C4-C6-C7 -68°; C4-C6-C7-C8 142°, 0.010
4: C2-C3-C4-Cl5 -65°; C3-C4-C6-C7 -66°; C4-C6-C7-C8 149°, 0.027
5: C2-C3-C4-Cl5 -62°; C3-C4-C6-C7 -173°; C4-C6-C7-C8 140°, 0.046

### N#CC[C@H](Cl)CF

1: C2-C3-C4-Cl5 63°; C3-C4-C6-F7 -60°, 0.000
2: C2-C3-C4-Cl5 -175°; C3-C4-C6-F7 55°, 0.015
3: C2-C3-C4-Cl5 -66°; C3-C4-C6-F7 -61°, 0.017
4: C2-C3-C4-Cl5 -174°; C3-C4-C6-F7 -175°, 0.054
5: C2-C3-C4-Cl5 -65°; C3-C4-C6-F7 52°, 0.068

### N#CC[C@H](Cl)C[N+](=O)[O-]

1: C2-C3-C4-Cl5 67°; C3-C4-C6-N7 -66°; C4-C6-N7-O8 -15°, 0.000
2: C2-C3-C4-Cl5 -178°; C3-C4-C6-N7 -176°; C4-C6-N7-O8 -138°, 0.010
3: C2-C3-C4-Cl5 -178°; C3-C4-C6-N7 68°; C4-C6-N7-O8 -60°, 0.021
4: C2-C3-C4-Cl5 67°; C3-C4-C6-N7 -172°; C4-C6-N7-O8 48°, 0.038
5: C2-C3-C4-Cl5 -67°; C3-C4-C6-N7 65°; C4-C6-N7-O8 -65°, 0.087

### N#CC[C@H](Cl)Cc1ccc(Cl)cc1

1: C2-C3-C4-Cl5 -176°; C3-C4-C6-C7 53°; C4-C6-C7-C8 -93°, 0.000
2: C2-C3-C4-Cl5 69°; C3-C4-C6-C7 -59°; C4-C6-C7-C8 -75°, 0.000
3: C2-C3-C4-Cl5 -174°; C3-C4-C6-C7 -173°; C4-C6-C7-C8 -96°, 0.033
4: C2-C3-C4-Cl5 -64°; C3-C4-C6-C7 -63°; C4-C6-C7-C8 -72°, 0.062
5: C2-C3-C4-Cl5 68°; C3-C4-C6-C7 -172°; C4-C6-C7-C8 -96°, 0.068